# Electron affinities of radicals (calculated, gas phase, 298.15 K, ±1.8 kJ/mol)

| radical | anion | electron affinity (kJ/mol) |
| --- | --- | --- |
| NC(O)(S)[CH]C=O | NC(O)(S)[CH-]C=O | 255.0 |
| NC(O)([S])CF | NC(O)([S-])CF | 272.5 |
| NC(O)([S])CC=O | NC(O)([S-])CC=O | 279.3 |